Calculated bonds broken and formed (gas phase, 298.15 K, bond dissociation enthalpies in kJ/mol, machine-learned potential, ±2 kJ/mol):

COC(C)(OC)c1ccc(C)cc1 + ammonia (N) -> methylamine (CN) + COC(C)(OC)c1ccccc1; broken C-C in COC(C)(OC)c1ccc(C)cc1 432, N-H in ammonia (N) 449; formed C-N in methylamine (CN) 352, C-H in COC(C)(OC)c1ccccc1 472; ΔH 881 - 824 = 57 kJ/mol